**Computed conformers (isolated molecules, atoms numbered as in the SMILES, hydrogens last, from a machine-learned potential, ±0.4 kJ/mol)**

CO[C@@H]1OCC[C@H]1OC(F)(F)F:

conformer  shape                                                   energy above the lowest (kJ/mol)
1          C1-O2-C3-O4 -64°; C6-C7-O8-C9 -152°; C7-O8-C9-F10 -57°  0.00
2          C1-O2-C3-O4 -64°; C6-C7-O8-C9 -103°; C7-O8-C9-F10 56°   0.66
3          C1-O2-C3-O4 -65°; C6-C7-O8-C9 -153°; C7-O8-C9-F10 -57°  1.43
4          C1-O2-C3-O4 -64°; C6-C7-O8-C9 -90°; C7-O8-C9-F10 56°    2.54
5          C1-O2-C3-O4 -65°; C6-C7-O8-C9 65°; C7-O8-C9-F10 -171°   13.97

CO[C@@H]1OCCC[C@@](CN)(C(C)=O)[C@H]1N:

conformer  shape                                                                                                                                                                 energy above the lowest (kJ/mol)
1          C1-O2-C3-O4 -66°; C7-C8-C9-N10 165°; C8-C9-N10-H28 59°; C7-C8-C11-C12 -38°; C8-C14-N15-H34 75°; hydrogen bond N10-H···N15 2.21 Å                                      0.00
2          C1-O2-C3-O4 -66°; C7-C8-C9-N10 163°; C8-C9-N10-H28 63°; C7-C8-C11-C12 -64°; C8-C14-N15-H34 -175°; hydrogen bond N10-H···N15 2.14 Å; hydrogen bond N15-H···O13 2.23 Å  2.18
3          C1-O2-C3-O4 -67°; C7-C8-C9-N10 61°; C8-C9-N10-H28 -68°; C7-C8-C11-C12 -165°; C8-C14-N15-H34 57°                                                                       9.34
4          C1-O2-C3-O4 -64°; C7-C8-C9-N10 -67°; C8-C9-N10-H28 57°; C7-C8-C11-C12 165°; C8-C14-N15-H34 -172°                                                                      10.35
5          C1-O2-C3-O4 -66°; C7-C8-C9-N10 58°; C8-C9-N10-H28 66°; C7-C8-C11-C12 15°; C8-C14-N15-H34 -75°                                                                         15.36

CO[C@@H]1OCCC[C@](CN)(C(C)=O)[C@@H]1N:

conformer  shape                                                                                                                                                                 energy above the lowest (kJ/mol)
1          C1-O2-C3-O4 -62°; C7-C8-C9-N10 -66°; C8-C9-N10-H28 -84°; C7-C8-C11-C12 -19°; C8-C14-N15-H34 -168°; hydrogen bond N15-H···O2 2.08 Å                                    0.00
2          C1-O2-C3-O4 -64°; C7-C8-C9-N10 -55°; C8-C9-N10-H28 -57°; C7-C8-C11-C12 170°; C8-C14-N15-H34 165°                                                                      0.38
3          C1-O2-C3-O4 -68°; C7-C8-C9-N10 179°; C8-C9-N10-H28 -162°; C7-C8-C11-C12 -66°; C8-C14-N15-H34 63°; hydrogen bond N10-H···O13 2.26 Å; hydrogen bond N15-H···N10 2.24 Å  1.95
4          C1-O2-C3-O4 -63°; C7-C8-C9-N10 -50°; C8-C9-N10-H28 -58°; C7-C8-C11-C12 -158°; C8-C14-N15-H34 -63°                                                                     3.81
5          C1-O2-C3-O4 -63°; C7-C8-C9-N10 -73°; C8-C9-N10-H28 179°; C7-C8-C11-C12 -175°; C8-C14-N15-H34 -59°                                                                     5.64

CO[C@@H]1OCCC[C@H]1C(C)C:

conformer  shape                                                                          energy above the lowest (kJ/mol)
1          C1-O2-C3-O4 -65°; C7-C8-C9-C10 -62°; O2 on C3 equatorial; C9 on C8 equatorial  0.00
2          C1-O2-C3-O4 -65°; C7-C8-C9-C10 81°; O2 on C3 equatorial; C9 on C8 equatorial   2.48
3          C1-O2-C3-O4 61°; C7-C8-C9-C10 -63°; O2 on C3 equatorial; C9 on C8 equatorial   8.67
4          C1-O2-C3-O4 -65°; C7-C8-C9-C10 -62°                                            9.17

CO[C@@H]1OCCO[C@@H](N(C)c2cccs2)[C@@H]1N:

conformer  shape                                                                          energy above the lowest (kJ/mol)
1          C1-O2-C3-O4 -71°; O7-C8-N9-C10 50°; C8-N9-C11-C12 143°; C8-C16-N17-H34 50°     0.00
2          C1-O2-C3-O4 -66°; O7-C8-N9-C10 54°; C8-N9-C11-C12 141°; C8-C16-N17-H34 172°    0.76
3          C1-O2-C3-O4 -71°; O7-C8-N9-C10 -66°; C8-N9-C11-C12 -45°; C8-C16-N17-H34 56°    0.90
4          C1-O2-C3-O4 -65°; O7-C8-N9-C10 53°; C8-N9-C11-C12 139°; C8-C16-N17-H34 50°     1.62
5          C1-O2-C3-O4 -68°; O7-C8-N9-C10 72°; C8-N9-C11-C12 -155°; C8-C16-N17-H34 -178°  7.79

CO[C@@H]1OCCO[C@@H](N(C)c2cccs2)[C@H]1N:

conformer  shape                                                                          energy above the lowest (kJ/mol)
1          C1-O2-C3-O4 -67°; O7-C8-N9-C10 47°; C8-N9-C11-C12 -158°; C8-C16-N17-H34 -175°  0.00
2          C1-O2-C3-O4 -67°; O7-C8-N9-C10 176°; C8-N9-C11-C12 129°; C8-C16-N17-H34 164°   0.87
3          C1-O2-C3-O4 -67°; O7-C8-N9-C10 45°; C8-N9-C11-C12 13°; C8-C16-N17-H34 -175°    1.49
4          C1-O2-C3-O4 -65°; O7-C8-N9-C10 30°; C8-N9-C11-C12 -43°; C8-C16-N17-H34 175°    8.04
5          C1-O2-C3-O4 -63°; O7-C8-N9-C10 24°; C8-N9-C11-C12 -22°; C8-C16-N17-H34 -69°    9.99